**Computed conformers of COC(=O)C#COCCc1ccccc1/C=N\O (isolated molecules, atoms numbered as in the SMILES, hydrogens last, machine-learned potential, ±0.1 kcal/mol)**

conformer: shape | relative energy (kcal/mol)
1: C1-O2-C3-O4 1°; C6-O7-C8-C9 -63°; O7-C8-C9-C10 173°; C8-C9-C10-C11 104°; C14-C15-C16-N17 -47° | 0.00
2: C1-O2-C3-O4 0°; C6-O7-C8-C9 -68°; O7-C8-C9-C10 178°; C8-C9-C10-C11 -101°; C14-C15-C16-N17 44° | 0.18
3: C1-O2-C3-O4 0°; C6-O7-C8-C9 63°; O7-C8-C9-C10 60°; C8-C9-C10-C11 -101°; C14-C15-C16-N17 47° | 0.44